## Computed reaction thermochemistry (gas phase, 298.15 K, from a machine-learned potential, ±3 kJ/mol)

reaction: type | ΔH (kJ/mol)
CC(=N)OCNC(C)=O + O -> CC(=N)OCN + CC(=O)O: hydrolysis of the C(=O)-N bond | 14.4
CC(=N)OCNC(C)=O + ClCl -> CC(=N)OCNC(=O)CCl + Cl: chlorination of a saturated carbon | -110.7
CC(=N)OCNC(C)=O + ClCl -> CC(=N)OC(Cl)NC(C)=O + Cl: chlorination of a saturated carbon | -114.2
CC(=N)OCNC(C)=O + [H][H] -> CC(=O)NCOC(C)N: hydrogenation of the C=N bond | -48.2
CC(=N)OCNC(C)=O + C -> CC + CC(=N)OCNC=O: exchange of groups with methane | 40.8
CC(Br)CC(N)=O -> CC=CC(N)=O + Br: loss of hydrogen bromide | 67.0
CC(Br)CC(N)=O + ClCl -> CC(Cl)(Br)CC(N)=O + Cl: chlorination of a saturated carbon | -111.3
CC(Br)CC(N)=O + O -> CC(Br)CC(=O)O + N: hydrolysis of the C(=O)-N bond | 4.9
CC(Br)CC(N)=O -> C=CCC(N)=O + Br: loss of hydrogen bromide | 85.4
CC(Br)CC(N)=O + C -> CC(C)Br + CC(N)=O: exchange of groups with methane | 10.1
CC(Br)CC(N)=O + ClCl -> CC(Br)C(Cl)C(N)=O + Cl: chlorination of a saturated carbon | -116.9
CC(Br)CC(N)=O + Cl -> CC(Cl)CC(N)=O + Br: exchange of bromine for chlorine | 7.8
CC(Br)CC(N)=O + N -> CC(N)CC(N)=O + Br: exchange of bromine for amino | 12.8
c1csc(C2COO2)c1 + O[N+](=O)[O-] -> O=[N+]([O-])c1csc(C2COO2)c1 + O: nitration of the aromatic ring with nitric acid | -117.6
c1csc(C2COO2)c1 + ClCl -> ClC1OOC1c1cccs1 + Cl: chlorination of a saturated carbon | -132.2
c1csc(C2COO2)c1 + ClCl -> Clc1ccsc1C1COO1 + Cl: chlorination of the aromatic ring | -115.4
c1csc(C2COO2)c1 + O[N+](=O)[O-] -> O=[N+]([O-])c1ccc(C2COO2)s1 + O: nitration of the aromatic ring with nitric acid | -106.2
c1csc(C2COO2)c1 + ClCl -> ClC1(c2cccs2)COO1 + Cl: chlorination of a saturated carbon | -129.8
c1csc(C2COO2)c1 + ClCl -> Clc1csc(C2COO2)c1 + Cl: chlorination of the aromatic ring | -113.7
c1cnnc(C2CC2)c1 + ClCl -> ClC1(c2cccnn2)CC1 + Cl: chlorination of a saturated carbon | -117.7
c1cnnc(C2CC2)c1 + ClCl -> Clc1ccc(C2CC2)nn1 + Cl: chlorination of the aromatic ring | -122.1
c1cnnc(C2CC2)c1 + ClCl -> ClC1CC1c1cccnn1 + Cl: chlorination of a saturated carbon | -117.9
c1cnnc(C2CC2)c1 + [H][H] -> CC(C)c1cccnn1: opening of the three-membered ring with hydrogen | -148.8
c1cnnc(C2CC2)c1 + O[N+](=O)[O-] -> O=[N+]([O-])c1ccnnc1C1CC1 + O: nitration of the aromatic ring with nitric acid | -99.0
c1cnnc(C2CC2)c1 + O[N+](=O)[O-] -> O=[N+]([O-])c1cnnc(C2CC2)c1 + O: nitration of the aromatic ring with nitric acid | -110.7
c1cnnc(C2CC2)c1 + [H][H] -> CCCc1cccnn1: opening of the three-membered ring with hydrogen | -144.1
c1cnnc(C2CC2)c1 + ClCl -> Clc1cnnc(C2CC2)c1 + Cl: chlorination of the aromatic ring | -119.9
NPCc1cccs1 + O[N+](=O)[O-] -> NPCc1cc([N+](=O)[O-])cs1 + O: nitration of the aromatic ring with nitric acid | -122.9
NPCc1cccs1 + ClCl -> NPCc1cc(Cl)cs1 + Cl: chlorination of the aromatic ring | -116.9
NPCc1cccs1 + ClCl -> NPCc1sccc1Cl + Cl: chlorination of the aromatic ring | -119.4
NPCc1cccs1 + O[N+](=O)[O-] -> NPCc1sccc1[N+](=O)[O-] + O: nitration of the aromatic ring with nitric acid | -122.8
NPCc1cccs1 + C -> CPN + Cc1cccs1: exchange of groups with methane | 16.8
NPCc1cccs1 + ClCl -> NPC(Cl)c1cccs1 + Cl: chlorination of a saturated carbon | -115.5
OCC=CC[SiH3] + [H][H] -> OCCCC[SiH3]: hydrogenation of the C=C bond | -113.9
OCC=CC[SiH3] + ClCl -> OCC=CC([SiH3])Cl + Cl: chlorination of a saturated carbon | -112.2
OCC=CC[SiH3] + Cl -> OCCC(Cl)C[SiH3]: addition of hydrogen chloride to the C=C bond | -61.1
OCC=CC[SiH3] -> O=CC=CC[SiH3] + [H][H]: loss of hydrogen from the alcohol | 55.0
OCC=CC[SiH3] + BrBr -> OCC(Br)C(Br)C[SiH3]: addition of bromine to the C=C bond | -121.3
OCC=CC[SiH3] + ClCl -> OC(Cl)C=CC[SiH3] + Cl: chlorination of a saturated carbon | -139.5
OCC=CC[SiH3] + O -> OCC(O)CC[SiH3]: addition of water to the C=C bond | -43.0
OCC=CC[SiH3] + Cl -> OCC(Cl)CC[SiH3]: addition of hydrogen chloride to the C=C bond | -67.1
CC(=O)Nc1nnon1 + O -> CC(=O)O + Nc1nnon1: hydrolysis of the C(=O)-N bond | -11.3
CC(=O)Nc1nnon1 + ClCl -> O=C(CCl)Nc1nnon1 + Cl: chlorination of a saturated carbon | -99.4
CC(=O)Nc1nnon1 + C -> CC + O=CNc1nnon1: exchange of groups with methane | 39.5
CC(=O)ONCC#N + ClCl -> N#CCNOC(=O)CCl + Cl: chlorination of a saturated carbon | -90.7
CC(=O)ONCC#N + C -> C#N + CCNOC(C)=O: exchange of groups with methane | 24.3
CC(=O)ONCC#N + O -> CC(=O)ONCC(N)=O: addition of water to the C≡N bond | -89.7
CC(=O)ONCC#N + ClCl -> CC(=O)ONC(Cl)C#N + Cl: chlorination of a saturated carbon | -104.3